Electron affinities of radicals (computed, isolated molecules, 298.15 K, ±0.7 kcal/mol):

| radical | anion | electron affinity (kcal/mol) |
| --- | --- | --- |
| CP(C)C[CH]S(=O)(=O)C1CC(CCO)c2cnoc21 | CP(C)C[CH-]S(=O)(=O)C1CC(CCO)c2cnoc21 | 59.2 |
| CP(C)CCS(=O)(=O)[C]1CC(CCO)c2cnoc21 | CP(C)CCS(=O)(=O)[C-]1CC(CCO)c2cnoc21 | 56.1 |
| CP(C)CCS(=O)(=O)C1CC(CC[O])c2cnoc21 | CP(C)CCS(=O)(=O)C1CC(CC[O-])c2cnoc21 | 70.3 |
| CP(C)CN(C[O])C1COC1 | CP(C)CN(C[O-])C1COC1 | 56.3 |
| CP(C)COC#CC(=N[O])c1nnn[nH]1 | CP(C)COC#CC(=N[O-])c1nnn[nH]1 | 72.9 |
| CP(C)COC#CC(=NO)C1=NN=N[N]1 | CP(C)COC#CC(=NO)c1nnn[n-]1 | 94.2 |
| [CH2]S(=O)(=O)c1c(C=O)ncc(C(=O)OCP(C)C)c1NN | [CH2-]S(=O)(=O)c1c(C=O)ncc(C(=O)OCP(C)C)c1NN | 65.6 |
| CP(C)COC(=O)c1cnc(C=O)c(S(C)(=O)=O)c1[N]N | CP(C)COC(=O)c1cnc(C=O)c(S(C)(=O)=O)c1[N-]N | 68.5 |
| CP(C)COC(=O)c1cnc(C=O)c(S(C)(=O)=O)c1N[NH] | CP(C)COC(=O)c1cnc(C=O)c(S(C)(=O)=O)c1N[NH-] | 49.4 |